Pair of linked rings of single atoms of Mg and O, Mg13O11, computed

Start (Å):
O 3.77 -0.05 -0.02
O 3.03 1.73 0.00
O 1.71 3.00 0.02
Mg 0.10 3.59 -0.10
O -1.80 3.16 -0.03
O -2.98 1.75 -0.01
Mg -3.53 0.05 -0.04
Mg -3.09 -1.63 0.07
Mg -1.79 -3.22 0.02
Mg 0.06 -3.45 -0.04
O 1.57 -3.11 -0.03
O 2.93 -1.77 0.01
Mg 7.35 -0.05 0.05
Mg 6.66 -0.09 1.87
Mg 5.32 0.01 3.01
Mg 3.61 0.02 3.45
O 1.81 0.06 3.21
O 0.88 0.05 1.78
Mg 0.19 -0.11 -0.00
O 0.52 -0.14 -1.70
Mg 1.73 0.02 -3.17
O 3.67 -0.01 -3.55
Mg 5.44 0.04 -2.94
Mg 6.68 -0.01 -1.82

Relaxed: Mg13O11
Energy released: 6431 kJ/mol, ±2%

Relaxed positions (Å):
O (7.56, -1.23, 0.06); O (2.20, 1.43, 0.37); O (1.30, 2.65, 0.38); Mg (-0.15, 2.71, 1.73); O (-1.47, 3.23, 3.05); O (-1.75, 3.80, 1.59); Mg (-2.98, 2.38, 2.12); Mg (-2.40, -0.13, 1.07); Mg (-0.24, -2.00, -0.40); Mg (2.63, -2.47, 0.17); O (4.27, -2.32, 1.23); O (4.00, -0.88, 0.69); Mg (8.34, -0.99, -1.55); Mg (5.88, -1.43, 0.65); Mg (2.66, 0.18, 1.78); Mg (-0.00, -0.71, 2.18); O (-1.29, -1.72, 1.13); O (-0.69, 0.90, 1.25); Mg (0.43, 1.00, -0.38); O (0.15, -0.49, -1.52); Mg (1.48, -1.12, -2.67); O (2.60, -1.11, -4.08); Mg (4.26, -0.98, -4.74); Mg (7.02, -0.87, -4.06)

Heated to 2200 K, 1.5 ps at each temperature: Mg12O11 and Mg